Computed proton affinities (gas phase, 298.15 K, ±0.02 eV):

NC(=O)C1CCC(C2CC2)CC1

ion formed: atom, proton affinity (eV)
- NC(=[OH+])C1CCC(C2CC2)CC1: O, 9.308

C=CC(SC=CC(=O)O)B(O)O

- C=CC(SC=CC(O)=[OH+])B(O)O: O, 9.032
- C=CC([SH+]C=CC(=O)O)B(O)O: S, 8.529
- C=CC(SC=CC(=O)O)B(O)[OH2+]: O, 8.065

N#CCOC(=O)C(O)C(N)=O

- N#CCOC(=O)C(O)C(N)=[OH+]: O, 8.903
- [NH+]#CCOC(=O)C(O)C(N)=O: N, 8.142

O=CNc1cccnc1

- O=CNc1ccc[nH+]c1: N, 9.707
- [OH+]=CNc1cccnc1: O, 8.692

C#Cc1ccc(C(C)=O)cc1

- C#Cc1ccc(C(C)=[OH+])cc1: O, 8.897

NCc1cc2cccc(CO)c2[nH]1

- [NH3+]Cc1cc2cccc(CO)c2[nH]1: N, 9.524

COC1(Cl)CCC(C)NC1

- COC1(Cl)CCC(C)[NH2+]C1: N, 9.854